Car cut from germanium, Ge52H72, heated, 1.5 ps at each temperature, computed

| temperature (K) | bonds left from before heating | pieces | outcome |
| --- | --- | --- | --- |
| 300 | 100% | 1 | holds its shape |
| 700 | 100% | 1 | holds its shape |
| 1100 | 100% | 1 | holds its shape |
| 1600 | 100% | 1 | holds its shape |
| 2200 | 97% | 2 | loses a piece |

Pieces at the end of 2200 K: Ge52H70 and H2